Proton affinities (computed, isolated molecules, 298.15 K, ±0.5 kcal/mol)

C=CNC(C=C)CCl

| ion formed | atom | proton affinity (kcal/mol) |
| --- | --- | --- |
| C=C[NH2+]C(C=C)CCl | N | 216.2 |

CSC1CCC(=O)C(C(F)(F)F)C1

| ion formed | atom | proton affinity (kcal/mol) |
| --- | --- | --- |
| CSC1CCC(=[OH+])C(C(F)(F)F)C1 | O | 195.5 |
| C[SH+]C1CCC(=O)C(C(F)(F)F)C1 | S | 195.3 |

COC1CCCC1F

| ion formed | atom | proton affinity (kcal/mol) |
| --- | --- | --- |
| C[OH+]C1CCCC1F | O | 196.8 |

CC(=O)c1cc(O)no1

| ion formed | atom | proton affinity (kcal/mol) |
| --- | --- | --- |
| CC(=O)c1cc(O)[nH+]o1 | N | 200.8 |
| CC(=O)c1cc([OH2+])no1 | O | 158.5 |

Nc1nc(=O)[nH]cc1CC(=O)O

| ion formed | atom | proton affinity (kcal/mol) |
| --- | --- | --- |
| Nc1[nH+]c(=O)[nH]cc1CC(=O)O | N | 230.5 |
| [NH3+]c1nc(=O)[nH]cc1CC(=O)O | N | 205.9 |

CCC1CCOC1

| ion formed | atom | proton affinity (kcal/mol) |
| --- | --- | --- |
| CCC1CC[OH+]C1 | O | 199.7 |

O=[N+]([O-])c1ccc(-c2cnc[nH]2)cc1

| ion formed | atom | proton affinity (kcal/mol) |
| --- | --- | --- |
| O=[N+]([O-])c1ccc(-c2c[nH+]c[nH]2)cc1 | N | 222.6 |

C=COC(C=C)C1CO1

| ion formed | atom | proton affinity (kcal/mol) |
| --- | --- | --- |
| C=COC(C=C)C1C[OH+]1 | O | 198.1 |
| C=C[OH+]C(C=C)C1CO1 | O | 196.5 |

Fc1ccc(S)s1

| ion formed | atom | proton affinity (kcal/mol) |
| --- | --- | --- |
| Fc1ccc([SH2+])s1 | S | 182.3 |